**Conformers (calculated, gas phase, atoms numbered as in the SMILES, hydrogens last, ±0.004 eV)**

**CSc1cc(C(=O)OCN2CCCCC2)ccc1NN**

conformer: shape | energy above the lowest (eV)
- 1: C1-S2-C3-C4 106°; C4-C5-C6-O7 -176°; C5-C6-O8-C9 -175°; C6-O8-C9-N10 100°; O8-C9-N10-C11 61°; C9 on N10 equatorial | 0.000
- 2: C1-S2-C3-C4 -106°; C4-C5-C6-O7 176°; C5-C6-O8-C9 175°; C6-O8-C9-N10 -99°; O8-C9-N10-C11 73°; C9 on N10 axial | 0.098
- 3: C1-S2-C3-C4 -106°; C4-C5-C6-O7 176°; C5-C6-O8-C9 175°; C6-O8-C9-N10 -77°; O8-C9-N10-C11 126°; C9 on N10 axial | 0.205
- 4: C1-S2-C3-C4 -106°; C4-C5-C6-O7 -178°; C5-C6-O8-C9 -180°; C6-O8-C9-N10 -175°; O8-C9-N10-C11 -65° | 0.307
- 5: C1-S2-C3-C4 -106°; C4-C5-C6-O7 -1°; C5-C6-O8-C9 -179°; C6-O8-C9-N10 178°; O8-C9-N10-C11 68° | 0.309

**N#CN1CCN(Br)CC1**

conformer: shape; energy above the lowest (eV)
- 1: differs in other angles; 0.000
- 2: differs in other angles; 0.045
- 3: differs in other angles; 0.050
- 4: differs in other angles; 0.365

17
N#CN1CCN(Br)CC1 conformer 1, 0.000 eV
N -0.7380 2.6361 -1.6147
C -0.9402 1.6643 -1.0099
N -1.2223 0.5491 -0.3155
C -0.8372 -0.7028 -0.9778
C 0.6522 -0.9742 -0.8233
N 0.9486 -1.0212 0.6122
Br 2.7895 -1.4264 0.8269
C 0.6918 0.2881 1.2209
C -0.7970 0.5741 1.0892
H -1.4113 -1.5031 -0.5128
H -1.1060 -0.6392 -2.0295
H 1.2302 -0.1922 -1.3319
H 0.9038 -1.9376 -1.2620
H 1.2705 1.0831 0.7336
H 0.9724 0.2441 2.2712
H -1.0368 1.5476 1.5101
H -1.3703 -0.1897 1.6131

17
N#CN1CCN(Br)CC1 conformer 2, 0.045 eV
N 3.2303 -0.5290 -1.5087
C 2.1481 -0.3879 -1.1095
N 0.8832 -0.2388 -0.6905
C 0.4665 1.1463 -0.4364
C -1.0440 1.1765 -0.2969
N -1.5861 0.2469 0.7017
Br -1.0942 0.8367 2.4492
C -1.0570 -1.1037 0.4761
C 0.4531 -1.1805 0.3510
H 0.9429 1.5336 0.4695
H 0.7768 1.7571 -1.2815
H -1.3854 2.1803 -0.0559
H -1.4981 0.8710 -1.2424
H -1.4069 -1.7503 1.2772
H -1.5121 -1.4321 -0.4612
H 0.7531 -2.1822 0.0510
H 0.9297 -0.9437 1.3074

17
N#CN1CCN(Br)CC1 conformer 3, 0.050 eV
N 3.1918 -0.0925 0.0752
C 2.0945 -0.3648 0.3462
N 0.8406 -0.7065 0.6854
C 0.0786 0.3584 1.3570
C -0.4291 1.3766 0.3478
N -1.1883 0.7931 -0.7680
Br -2.8584 0.1325 -0.1148
C -0.4380 -0.3122 -1.3824
C 0.0700 -1.3482 -0.3919
H -0.7540 -0.1183 1.8733
H 0.7214 0.8310 2.0964
H 0.4233 1.8765 -0.1211
H -1.0475 2.1320 0.8276
H -1.0633 -0.7707 -2.1455
H 0.4140 0.1642 -1.8762
H -0.7623 -1.8721 0.0766
H 0.7067 -2.0789 -0.8858

17
N#CN1CCN(Br)CC1 conformer 4, 0.365 eV
N -1.8694 -3.1259 -0.4284
C -1.2542 -2.1461 -0.2938
N -0.5519 -1.0350 -0.1431
C -0.5349 -0.3160 1.1291
C 0.8005 0.3958 1.2230
N 1.0238 1.3701 0.1337
Br 0.4643 3.0962 0.6914
C 0.2591 1.0295 -1.0829
C 0.2199 -0.4772 -1.2506
H -0.6422 -1.0308 1.9427
H -1.3586 0.4009 1.1889
H 0.9113 0.9005 2.1775
H 1.6007 -0.3430 1.1415
H 0.7479 1.5024 -1.9325
H -0.7709 1.3940 -1.0319
H 1.2309 -0.8915 -1.2778
H -0.2761 -0.7238 -2.1870

**C=C/C=C/Cc1ccnc(CNc2cc(S(N)(=O)=O)ncn2)n1**

conformer: shape | energy above the lowest (eV)
- 1: C1-C2-C3-C4 -179°; C3-C4-C5-C6 126°; C4-C5-C6-C7 -147°; N9-C10-C11-N12 159°; C10-C11-N12-C13 -61° | 0.000
- 2: C1-C2-C3-C4 180°; C3-C4-C5-C6 -119°; C4-C5-C6-C7 53°; N9-C10-C11-N12 180°; C10-C11-N12-C13 173° | 0.102
- 3: C1-C2-C3-C4 -180°; C3-C4-C5-C6 112°; C4-C5-C6-C7 96°; N9-C10-C11-N12 0°; C10-C11-N12-C13 -175° | 0.114
- 4: C1-C2-C3-C4 180°; C3-C4-C5-C6 117°; C4-C5-C6-C7 -40°; N9-C10-C11-N12 -17°; C10-C11-N12-C13 -70° | 0.223
- 5: C1-C2-C3-C4 -180°; C3-C4-C5-C6 122°; C4-C5-C6-C7 -115°; N9-C10-C11-N12 -20°; C10-C11-N12-C13 -68° | 0.228

**C=C/C=C\Cc1ccnc(CNc2cc(S(N)(=O)=O)ncn2)n1**

- 1: C1-C2-C3-C4 -177°; C3-C4-C5-C6 -116°; C4-C5-C6-C7 -109°; N9-C10-C11-N12 173°; C10-C11-N12-C13 -59° | 0.000
- 2: C1-C2-C3-C4 179°; C3-C4-C5-C6 -112°; C4-C5-C6-C7 81°; N9-C10-C11-N12 -179°; C10-C11-N12-C13 -175° | 0.011
- 3: C1-C2-C3-C4 -179°; C3-C4-C5-C6 98°; C4-C5-C6-C7 -24°; N9-C10-C11-N12 1°; C10-C11-N12-C13 179° | 0.066
- 4: C1-C2-C3-C4 178°; C3-C4-C5-C6 -109°; C4-C5-C6-C7 67°; N9-C10-C11-N12 2°; C10-C11-N12-C13 -177° | 0.068
- 5: C1-C2-C3-C4 180°; C3-C4-C5-C6 -117°; C4-C5-C6-C7 102°; N9-C10-C11-N12 2°; C10-C11-N12-C13 -179° | 0.071

**COC(=O)[C@H]1CC[C@@H]1CC(=O)O**

- 1: C1-O2-C3-O4 -5°; O2-C3-C5-C6 137°; C7-C8-C9-C10 -173°; C8-C9-C10-O11 0°; C9-C10-O12-H24 -180° | 0.000
- 2: C1-O2-C3-O4 -1°; O2-C3-C5-C6 -180°; C7-C8-C9-C10 72°; C8-C9-C10-O11 8°; C9-C10-O12-H24 -179° | 0.028
- 3: C1-O2-C3-O4 5°; O2-C3-C5-C6 -53°; C7-C8-C9-C10 -175°; C8-C9-C10-O11 -6°; C9-C10-O12-H24 -180° | 0.036
- 4: C1-O2-C3-O4 0°; O2-C3-C5-C6 72°; C7-C8-C9-C10 68°; C8-C9-C10-O11 3°; C9-C10-O12-H24 -179° | 0.037
- 5: C1-O2-C3-O4 0°; O2-C3-C5-C6 135°; C7-C8-C9-C10 68°; C8-C9-C10-O11 2°; C9-C10-O12-H24 180° | 0.040

**COC(=O)C/C(=N\CSC)OC**

- 1: C1-O2-C3-O4 3°; O2-C3-C5-C6 169°; C3-C5-C6-N7 -93°; C6-N7-C8-S9 65°; N7-C8-S9-C10 52° | 0.000
- 2: C1-O2-C3-O4 0°; O2-C3-C5-C6 -166°; C3-C5-C6-N7 -84°; C6-N7-C8-S9 -82°; N7-C8-S9-C10 -62° | 0.015
- 3: C1-O2-C3-O4 1°; O2-C3-C5-C6 -152°; C3-C5-C6-N7 -87°; C6-N7-C8-S9 -81°; N7-C8-S9-C10 -61° | 0.016
- 4: C1-O2-C3-O4 4°; O2-C3-C5-C6 14°; C3-C5-C6-N7 92°; C6-N7-C8-S9 -68°; N7-C8-S9-C10 -54° | 0.033
- 5: C1-O2-C3-O4 1°; O2-C3-C5-C6 49°; C3-C5-C6-N7 -102°; C6-N7-C8-S9 -82°; N7-C8-S9-C10 -60° | 0.041